Bond dissociation enthalpies, computed (gas phase, 298.15 K, from a machine-learned potential, ±0.019 eV):

CS(=O)C(C#N)CBr:

bond	radicals formed	bond dissociation enthalpy (eV)
C-S	C[S]=O + N#C[CH]CBr	1.841
C-S	[CH3] (methyl radical) + N#CC(CBr)[S]=O	2.438
C-Br	[CH2]C(C#N)S(C)=O + [Br] (bromine atom)	2.923
C-C	CS(=O)[CH]C#N + [CH2]Br	3.519
C-H	CS(=O)[C](C#N)CBr + [H] (hydrogen atom)	3.865
C-H	CS(=O)C(C#N)[CH]Br + [H] (hydrogen atom)	4.256
C-H	[CH2]S(=O)C(C#N)CBr + [H] (hydrogen atom)	4.400
C-C	CS(=O)[CH]CBr + [C]#N	4.839

COC(C)F:

bond	radicals formed	bond dissociation enthalpy (eV)
C-O	[CH3] (methyl radical) + CC([O])F	3.638
C-C	CO[CH]F + [CH3] (methyl radical)	4.065
C-O	C[O] (methoxy radical) + C[CH]F	4.133
C-H	[CH2]OC(C)F + [H] (hydrogen atom)	4.252
C-H	CO[C](C)F + [H] (hydrogen atom)	4.269
C-H	[CH2]C(F)OC + [H] (hydrogen atom)	4.522
C-F	C[CH]OC + [F] (fluorine atom)	5.137